A relaxed molecule: computed positions (Å); atoms in the order of the SMILES, hydrogens last

**CC(=O)[C@@H]1C[C@H]1c1ccc(F)cc1**

24
CC(=O)[C@@H]1C[C@H]1c1ccc(F)cc1
C 0.047 3.581 1.235
C -0.225 2.814 -0.031
O -0.961 3.238 -0.899
C 0.447 1.495 -0.166
C 0.819 1.049 -1.564
C -0.328 0.400 -0.882
C -0.252 -0.996 -0.372
C -1.004 -1.366 0.746
C -0.972 -2.664 1.238
C -0.172 -3.592 0.594
F -0.131 -4.849 1.066
C 0.584 -3.268 -0.516
C 0.534 -1.963 -0.995
H 1.119 3.750 1.341
H -0.271 2.992 2.095
H -0.480 4.530 1.217
H 1.092 1.183 0.643
H 0.592 1.752 -2.351
H 1.741 0.497 -1.659
H -1.305 0.733 -1.214
H -1.623 -0.626 1.237
H -1.549 -2.961 2.101
H 1.190 -4.025 -0.992
H 1.109 -1.699 -1.871